## Electron affinities of radicals (calculated, gas phase, 298.15 K, from a machine-learned potential, ±0.5 kcal/mol)

radical              anion                 electron affinity (kcal/mol)
NCC[N]C(=O)OCO       NCC[N-]C(=O)OCO       72.4
N#C[CH]C=CO          N#C[CH-]C=CO          35.6
N#CCC=C[O]           N#CCC=C[O-]           55.9
[C]#CCC(C)OC(C)=O    [C-]#CCC(C)OC(C)=O    71.8
C#CCC(C)OC([CH2])=O  C#CCC(C)OC([CH2-])=O  44.4